Computed positions (Å), relaxed molecules. Atoms in the order of the SMILES, hydrogens last

12
C3H3F3N2O
N 2.547 -1.224 0.672
N 1.888 -0.303 0.711
C 1.142 0.766 0.727
C 0.129 0.955 -0.332
O -1.201 0.472 0.025
C -1.458 -0.792 -0.317
F -1.440 -0.980 -1.645
F -0.571 -1.660 0.192
F -2.658 -1.115 0.129
H 1.218 1.375 1.609
H -0.031 2.014 -0.504
H 0.432 0.489 -1.267

Bonds of each atom but hydrogen, with their lengths:
N1: N2 1.133
N2: N1 1.133, C3 1.304
C3: N2 1.304, C4 1.478, H10 1.075
C4: C3 1.478, O5 1.459, H11 1.085, H12 1.088
O5: C4 1.459, C6 1.334
C6: O5 1.334, F7 1.341, F8 1.341, F9 1.320
F7: C6 1.341
F8: C6 1.341
F9: C6 1.320

Double bonds: N1=N2, N2=C3

SMILES: [N-]=[N+]=CCOC(F)(F)F


17
C3H8N2O3Si
O -1.734 0.909 -0.062
C -0.541 0.903 0.146
C 0.457 1.661 -0.672
Si 1.257 0.570 -1.991
N -0.001 0.153 1.181
C -0.808 -0.837 1.772
N -0.970 -2.067 0.880
O -1.728 -2.920 1.304
O -0.332 -2.121 -0.156
H 1.247 2.074 -0.041
H -0.064 2.481 -1.163
H 2.113 1.429 -2.829
H 0.221 -0.074 -2.811
H 2.094 -0.449 -1.330
H 0.990 -0.017 1.152
H -0.385 -1.218 2.694
H -1.819 -0.477 1.925

Bonds of each atom but hydrogen, with their lengths:
O1: C2 1.211
C2: O1 1.211, C3 1.497, N5 1.388
C3: C2 1.497, Si4 1.889, H10 1.092, H11 1.089
Si4: C3 1.889, H12 1.474, H13 1.470, H14 1.475
N5: C2 1.388, C6 1.407, H15 1.006
C6: N5 1.407, N7 1.528, H16 1.084, H17 1.084
N7: C6 1.528, O8 1.217, O9 1.218
O8: N7 1.217
O9: N7 1.218

Double bonds: O1=C2, N7=O8

SMILES: O=C(C[SiH3])NC[N+](=O)[O-]